Computed bonds broken and formed (gas phase, 298.15 K, bond dissociation enthalpies in kJ/mol, from a machine-learned potential, ±2 kJ/mol)

CC1(CCO)OCCO1 + Cl -> CC1(C(Cl)CO)OCCO1 + [H][H]
Broken: C-H in CC1(CCO)OCCO1 425.1, Cl-H in Cl 431.1
Formed: C-Cl in CC1(C(Cl)CO)OCCO1 354.4, H-H in [H][H] 435.4
ΔH = 856.2 - 789.8 = 66.4 kJ/mol